Calculated positions (nm), a molecule relaxed and distorted. Atoms in the order of the SMILES, hydrogens last

O=C(O)[C@H]1C=C(Oc2ccccc2)C1

Relaxed:
atom x y z
O1 0.2011 -0.3234 0.1411
C2 0.2533 -0.2150 0.1408
O3 0.3810 -0.1962 0.1010
C4 0.1884 -0.0848 0.1778
C5 0.1202 -0.0157 0.0599
C6 -0.0002 -0.0284 0.1176
O7 -0.1269 0.0069 0.0894
C8 -0.1467 0.0659 -0.0348
C9 -0.1994 0.1939 -0.0380
C10 -0.2252 0.2533 -0.1611
C11 -0.1980 0.1848 -0.2790
C12 -0.1453 0.0560 -0.2737
C13 -0.1195 -0.0045 -0.1514
C14 0.0470 -0.0977 0.2418
H15 0.4141 -0.2830 0.0747
H16 0.2589 -0.0227 0.2330
H17 0.1581 0.0252 -0.0323
H18 -0.2198 0.2450 0.0549
H19 -0.2665 0.3530 -0.1647
H20 -0.2180 0.2311 -0.3744
H21 -0.1247 0.0022 -0.3652
H22 -0.0795 -0.1046 -0.1455
H23 0.0133 -0.2002 0.2542
H24 0.0345 -0.0414 0.3341

754.3 kJ/mol higher:
atom x y z
O1 0.2089 -0.3126 0.1410
C2 0.2547 -0.2253 0.1408
O3 0.3932 -0.1930 0.0897
C4 0.2002 -0.0761 0.1908
C5 0.1200 -0.0152 0.0627
C6 -0.0010 -0.0166 0.1125
O7 -0.1177 0.0009 0.0866
C8 -0.1489 0.0631 -0.0227
C9 -0.1955 0.1927 -0.0451
C10 -0.2268 0.2430 -0.1668
C11 -0.1884 0.1804 -0.2818
C12 -0.1499 0.0582 -0.2790
C13 -0.1226 -0.0043 -0.1383
C14 0.0466 -0.0974 0.2482
H15 0.4169 -0.2795 0.0717
H16 0.2677 -0.0282 0.2335
H17 0.1549 0.0364 -0.0297
H18 -0.2339 0.2460 0.0513
H19 -0.2598 0.3600 -0.1705
H20 -0.2174 0.2170 -0.3642
H21 -0.1300 -0.0050 -0.3593
H22 -0.0852 -0.1013 -0.1422
H23 0.0233 -0.2023 0.2412
H24 0.0162 -0.0389 0.3362